## Proton affinities (calculated, isolated molecules, 298.15 K, machine-learned potential, ±0.02 eV)

### C=CC1CN1[N+](=O)[O-]

ion formed: atom; proton affinity (eV)
- C=CC1C[NH+]1[N+](=O)[O-]: N; 8.550

### C=CCC1CN1C(=C)C

- C=CCC1C[NH+]1C(=C)C: N; 9.793

### C=CCC1CN1C1CC1

- C=CCC1C[NH+]1C1CC1: N; 9.938

### C=CCC1CN1CC#N

- C=CCC1C[NH+]1CC#N: N; 9.356
- C=CCC1CN1CC#[NH+]: N; 8.255

### C=CCC1CN1OC(F)(F)F

- C=CCC1C[NH+]1OC(F)(F)F: N; 8.843
- C=CCC1CN1[OH+]C(F)(F)F: O; 7.567

### C=CCC1CN1[Si](C)(C)C

- C=CCC1C[NH+]1[Si](C)(C)C: N; 10.205

### C=CCN1CC1

- C=CC[NH+]1CC1: N; 9.748

### C=CCN1CC1c1ccncc1

- C=CCN1CC1c1cc[nH+]cc1: N; 9.973
- C=CC[NH+]1CC1c1ccncc1: N; 9.604

### C=CN1CC1c1ccc(C#N)cc1

- C=C[NH+]1CC1c1ccc(C#N)cc1: N; 9.381
- C=CN1CC1c1ccc(C#[NH+])cc1: N; 8.597

### CC(=O)C1CN1Br

- CC(=O)C1C[NH+]1Br: N; 9.039
- CC(=[OH+])C1CN1Br: O; 8.684

### CC(=O)CC1CN1O

- CC(=O)CC1C[NH+]1O: N; 9.477
- CC(=[OH+])CC1CN1O: O; 9.027

### CC(=O)CC1CN1[Si](C)(C)C

- CC(=O)CC1C[NH+]1[Si](C)(C)C: N; 10.288